Proton affinities, calculated (isolated molecules, 298.15 K, ±2 kJ/mol)

CP(C)(=O)c1cccc(Cc2ccccc2)c1

ion formed,atom,proton affinity (kJ/mol)
CP(C)(=[OH+])c1cccc(Cc2ccccc2)c1,O,947.6

CP(C)(=O)c1cccc(Cl)c1

ion formed,atom,proton affinity (kJ/mol)
CP(C)(=[OH+])c1cccc(Cl)c1,O,920.2

CP(C)(=O)c1cccc(F)c1

ion formed,atom,proton affinity (kJ/mol)
CP(C)(=[OH+])c1cccc(F)c1,O,920.1